# Bonds broken and formed, calculated (isolated molecules, 298.15 K, bond dissociation enthalpies in kJ/mol, from a machine-learned potential, ±2 kJ/mol)

CPCCl + water, O → CPC(O)Cl + hydrogen, [H][H]: ΔH 79.5 kJ/mol
  broken: C-H in CPCCl 396.6, O-H in water, O 496.4
  formed: C-O in CPC(O)Cl 378.1, H-H in hydrogen, [H][H] 435.4

COP(=O)(OC)OC(C)CCC(C)C + hydrogen sulfide, S → methanethiol, CS + COP(=O)(O)OC(C)CCC(C)C: ΔH -33.1 kJ/mol
  broken: C-O in COP(=O)(OC)OC(C)CCC(C)C 372.1, S-H in hydrogen sulfide, S 380.5
  formed: C-S in methanethiol, CS 311.1, O-H in COP(=O)(O)OC(C)CCC(C)C 474.6

CCc1ccc2cc(CC)oc2c1 + water, O → CCc1cc2ccc(O)cc2o1 + ethane, CC: ΔH 37.9 kJ/mol
  broken: C-C in CCc1ccc2cc(CC)oc2c1 427.4, O-H in water, O 496.4
  formed: C-O in CCc1cc2ccc(O)cc2o1 463.1, C-H in ethane, CC 422.8

CC(=O)COC(=O)CP(C)(C)=O + hydrogen, [H][H] → CP(C)(=O)CC=O + CC(=O)CO: ΔH 37.8 kJ/mol
  broken: C-O in CC(=O)COC(=O)CP(C)(C)=O 428.0, H-H in hydrogen, [H][H] 435.4
  formed: C-H in CP(C)(=O)CC=O 374.7, O-H in CC(=O)CO 450.9